## Conformers (computed, gas phase, atoms numbered as in the SMILES, hydrogens last, from a machine-learned potential, ±0.1 kcal/mol)

### COCC(=O)[C@]12CCC[C@H]([N+](=O)[O-])[C@]1(Cl)[C@@](N)(SC)CC2

conformer	shape	relative energy (kcal/mol)
1	C1-O2-C3-C4 -179°; O2-C3-C4-O5 -120°; C3-C4-C6-C7 -99°; C9-C10-N11-O12 -179°; C14-C16-N17-H34 69°; C4 on C6 axial; C21 on C6 equatorial; N11 on C10 axial; Cl15 on C14 axial; C16 on C14 equatorial; hydrogen bond N17-H···O12 1.96 Å	0.00
2	C1-O2-C3-C4 76°; O2-C3-C4-O5 -109°; C3-C4-C6-C7 -104°; C9-C10-N11-O12 -179°; C14-C16-N17-H34 71°; C4 on C6 axial; C21 on C6 equatorial; N11 on C10 axial; Cl15 on C14 axial; C16 on C14 equatorial; hydrogen bond N17-H···O12 1.93 Å	0.66
3	C1-O2-C3-C4 76°; O2-C3-C4-O5 -2°; C3-C4-C6-C7 -99°; C9-C10-N11-O12 -179°; C14-C16-N17-H34 69°; C4 on C6 axial; C21 on C6 equatorial; N11 on C10 axial; Cl15 on C14 axial; C16 on C14 equatorial; hydrogen bond N17-H···O12 1.93 Å	0.84
4	C1-O2-C3-C4 -176°; O2-C3-C4-O5 -144°; C3-C4-C6-C7 -86°; C9-C10-N11-O12 2°; C14-C16-N17-H34 -83°; C4 on C6 axial; C21 on C6 equatorial; N11 on C10 axial; Cl15 on C14 axial; C16 on C14 equatorial; hydrogen bond N17-H···O13 1.97 Å	4.40

### COCC(=O)[C@]12CCC[C@H]([N+](=O)[O-])[C@@]1(Cl)[C@](N)(SC)CC2

conformer	shape	relative energy (kcal/mol)
1	C1-O2-C3-C4 78°; O2-C3-C4-O5 -80°; C3-C4-C6-C7 -153°; C9-C10-N11-O12 142°; C14-C16-N17-H34 161°; hydrogen bond N17-H···O12 2.28 Å	0.00
2	C1-O2-C3-C4 73°; O2-C3-C4-O5 9°; C3-C4-C6-C7 -145°; C9-C10-N11-O12 -36°; C14-C16-N17-H34 -79°; hydrogen bond N17-H···O13 2.25 Å	0.50
3	C1-O2-C3-C4 -77°; O2-C3-C4-O5 78°; C3-C4-C6-C7 57°; C9-C10-N11-O12 127°; C14-C16-N17-H34 60°; C4 on C6 equatorial; C21 on C6 axial; N11 on C10 equatorial; Cl15 on C14 axial; C16 on C14 equatorial; hydrogen bond N17-H···O12 2.13 Å	1.10
4	C1-O2-C3-C4 -76°; O2-C3-C4-O5 87°; C3-C4-C6-C7 45°; C9-C10-N11-O12 -38°; C14-C16-N17-H34 -80°; hydrogen bond N17-H···O13 2.14 Å	1.18
5	C1-O2-C3-C4 78°; O2-C3-C4-O5 -83°; C3-C4-C6-C7 -158°; C9-C10-N11-O12 -112°; C14-C16-N17-H34 165°; hydrogen bond N17-H···O12 2.20 Å	2.46

### COCC(=O)[C@H]1C[C@H]([C@H](Cl)c2cn[nH]n2)N[C@H]1F

conformer	shape	relative energy (kcal/mol)
1	C1-O2-C3-C4 -75°; O2-C3-C4-O5 1°; C3-C4-C6-C7 -174°; C7-C8-C9-Cl10 -55°; C8-C9-C11-C12 176°	0.00
2	C1-O2-C3-C4 -162°; O2-C3-C4-O5 -162°; C3-C4-C6-C7 -54°; C7-C8-C9-Cl10 -177°; C8-C9-C11-C12 63°	1.06
3	C1-O2-C3-C4 -177°; O2-C3-C4-O5 8°; C3-C4-C6-C7 -169°; C7-C8-C9-Cl10 -54°; C8-C9-C11-C12 87°	1.95
4	C1-O2-C3-C4 70°; O2-C3-C4-O5 -132°; C3-C4-C6-C7 13°; C7-C8-C9-Cl10 -176°; C8-C9-C11-C12 -157°	2.25
5	C1-O2-C3-C4 -178°; O2-C3-C4-O5 -97°; C3-C4-C6-C7 -27°; C7-C8-C9-Cl10 -177°; C8-C9-C11-C12 -149°	2.76

### COCC(=O)[C@H]1C[C@H]([C@@H](Cl)c2cn[nH]n2)N[C@H]1F

conformer	shape	relative energy (kcal/mol)
1	C1-O2-C3-C4 175°; O2-C3-C4-O5 167°; C3-C4-C6-C7 -179°; C7-C8-C9-Cl10 63°; C8-C9-C11-C12 -53°	0.00
2	C1-O2-C3-C4 178°; O2-C3-C4-O5 158°; C3-C4-C6-C7 -173°; C7-C8-C9-Cl10 -54°; C8-C9-C11-C12 -102°	0.37
3	C1-O2-C3-C4 91°; O2-C3-C4-O5 -153°; C3-C4-C6-C7 163°; C7-C8-C9-Cl10 64°; C8-C9-C11-C12 -52°	1.91
4	C1-O2-C3-C4 77°; O2-C3-C4-O5 -6°; C3-C4-C6-C7 25°; C7-C8-C9-Cl10 -180°; C8-C9-C11-C12 -78°	2.16
5	C1-O2-C3-C4 -158°; O2-C3-C4-O5 -162°; C3-C4-C6-C7 -55°; C7-C8-C9-Cl10 180°; C8-C9-C11-C12 -65°	2.71

### COCC(=O)[C@H]1C[C@H](O)[C@H](N)[C@H]1P(C)C

conformer	shape	relative energy (kcal/mol)
1	C1-O2-C3-C4 -75°; O2-C3-C4-O5 0°; C3-C4-C6-C7 124°; C7-C8-O9-H25 -149°; C8-C10-N11-H27 80°; hydrogen bond O9-H···N11 2.15 Å	0.00
2	C1-O2-C3-C4 -73°; O2-C3-C4-O5 -3°; C3-C4-C6-C7 152°; C7-C8-O9-H25 -140°; C8-C10-N11-H27 -159°; hydrogen bond O9-H···N11 2.03 Å	0.09
3	C1-O2-C3-C4 77°; O2-C3-C4-O5 -12°; C3-C4-C6-C7 150°; C7-C8-O9-H25 -171°; C8-C10-N11-H27 160°	1.67
4	C1-O2-C3-C4 171°; O2-C3-C4-O5 176°; C3-C4-C6-C7 168°; C7-C8-O9-H25 70°; C8-C10-N11-H27 -53°	1.70
5	C1-O2-C3-C4 -178°; O2-C3-C4-O5 -6°; C3-C4-C6-C7 155°; C7-C8-O9-H25 -140°; C8-C10-N11-H27 82°; hydrogen bond O9-H···N11 2.03 Å	1.89

### COCC(=O)[C@H]1C[C@H](O)[C@@H](N)[C@H]1P(C)C

conformer	shape	relative energy (kcal/mol)
1	C1-O2-C3-C4 -178°; O2-C3-C4-O5 -168°; C3-C4-C6-C7 164°; C7-C8-O9-H25 -173°; C8-C10-N11-H27 65°	0.00
2	C1-O2-C3-C4 -73°; O2-C3-C4-O5 -9°; C3-C4-C6-C7 -62°; C7-C8-O9-H25 61°; C8-C10-N11-H27 -75°	0.34
3	C1-O2-C3-C4 -78°; O2-C3-C4-O5 153°; C3-C4-C6-C7 171°; C7-C8-O9-H25 -172°; C8-C10-N11-H27 -171°	1.86
4	C1-O2-C3-C4 -74°; O2-C3-C4-O5 -3°; C3-C4-C6-C7 167°; C7-C8-O9-H25 73°; C8-C10-N11-H27 -55°	1.96